Bonds broken and formed, calculated (gas phase, 298.15 K, bond dissociation enthalpies in kJ/mol, from a machine-learned potential, ±1.9 kJ/mol):

Oc1cscc1S + hydrogen bromide, Br -> Oc1cscc1Br + hydrogen sulfide, S; broken C-S in Oc1cscc1S 390.3, Br-H in hydrogen bromide, Br 364.7; formed C-Br in Oc1cscc1Br 357.8, S-H in hydrogen sulfide, S 380.5; ΔH 755.0 - 738.3 = 16.7 kJ/mol